## Calculated bond strengths (isolated molecules, 298.15 K, ±3 kJ/mol)

### CS(=O)(=O)CC(=O)Nc1cccc(C#N)c1

bond: radicals formed, bond dissociation enthalpy (kJ/mol)
C-S: C[S](=O)=O + [CH2]C(=O)Nc1cccc(C#N)c1, 287
C-S: [CH3] + N#Cc1cccc(NC(=O)C[S](=O)=O)c1, 313
C-N: CS(=O)(=O)C[C]=O + N#Cc1cccc([NH])c1, 375
C-C: [CH2]S(C)(=O)=O + N#Cc1cccc(N[C]=O)c1, 383
C-H: CS(=O)(=O)[CH]C(=O)Nc1cccc(C#N)c1 + [H], 417
N-H: CS(=O)(=O)CC(=O)[N]c1cccc(C#N)c1 + [H], 417
C-H: [CH2]S(=O)(=O)CC(=O)Nc1cccc(C#N)c1 + [H], 439
C-N: CS(=O)(=O)CC([NH])=O + N#Cc1c[c]ccc1, 474
C-H: CS(=O)(=O)CC(=O)Nc1c[c]cc(C#N)c1 + [H], 475
C-H: CS(=O)(=O)CC(=O)Nc1[c]ccc(C#N)c1 + [H], 476
C-H: CS(=O)(=O)CC(=O)Nc1[c]c(C#N)ccc1 + [H], 481
C-H: CS(=O)(=O)CC(=O)Nc1cc[c]c(C#N)c1 + [H], 483
C-C: CS(=O)(=O)CC(=O)Nc1c[c]ccc1 + [C]#N, 557

### CS(=O)(=O)CC(=O)Nc1cccc(C(=O)O)c1

C-S: C[S](=O)=O + [CH2]C(=O)Nc1cccc(C(=O)O)c1, 286
C-S: [CH3] + O=C(C[S](=O)=O)Nc1cccc(C(=O)O)c1, 312
C-N: CS(=O)(=O)C[C]=O + [NH]c1cccc(C(=O)O)c1, 373
C-C: [CH2]S(C)(=O)=O + O=[C]Nc1cccc(C(=O)O)c1, 381
C-H: CS(=O)(=O)[CH]C(=O)Nc1cccc(C(=O)O)c1 + [H], 416
N-H: CS(=O)(=O)CC(=O)[N]c1cccc(C(=O)O)c1 + [H], 424
C-H: [CH2]S(=O)(=O)CC(=O)Nc1cccc(C(=O)O)c1 + [H], 439
C-C: CS(=O)(=O)CC(=O)Nc1c[c]ccc1 + O=[C]O, 446
O-H: CS(=O)(=O)CC(=O)Nc1cccc(C([O])=O)c1 + [H], 459
C-O: CS(=O)(=O)CC(=O)Nc1cccc([C]=O)c1 + [OH], 459
C-H: CS(=O)(=O)CC(=O)Nc1c[c]cc(C(=O)O)c1 + [H], 473
C-N: CS(=O)(=O)CC([NH])=O + O=C(O)c1c[c]ccc1, 474
C-H: CS(=O)(=O)CC(=O)Nc1[c]ccc(C(=O)O)c1 + [H], 475
C-H: CS(=O)(=O)CC(=O)Nc1cc[c]c(C(=O)O)c1 + [H], 480
C-H: CS(=O)(=O)CC(=O)Nc1[c]c(C(=O)O)ccc1 + [H], 481

### CS(=O)(=O)CC(=O)Nc1cccc(Cl)c1

C-S: C[S](=O)=O + [CH2]C(=O)Nc1cccc(Cl)c1, 288
C-S: [CH3] + O=C(C[S](=O)=O)Nc1cccc(Cl)c1, 313
C-N: CS(=O)(=O)C[C]=O + [NH]c1cccc(Cl)c1, 372
C-C: [CH2]S(C)(=O)=O + O=[C]Nc1cccc(Cl)c1, 383
C-Cl: CS(=O)(=O)CC(=O)Nc1c[c]ccc1 + [Cl], 404
N-H: CS(=O)(=O)CC(=O)[N]c1cccc(Cl)c1 + [H], 413
C-H: CS(=O)(=O)[CH]C(=O)Nc1cccc(Cl)c1 + [H], 416
C-H: [CH2]S(=O)(=O)CC(=O)Nc1cccc(Cl)c1 + [H], 439
C-N: CS(=O)(=O)CC([NH])=O + Clc1c[c]ccc1, 473
C-H: CS(=O)(=O)CC(=O)Nc1c[c]cc(Cl)c1 + [H], 474
C-H: CS(=O)(=O)CC(=O)Nc1[c]ccc(Cl)c1 + [H], 479
C-H: CS(=O)(=O)CC(=O)Nc1[c]c(Cl)ccc1 + [H], 481
C-H: CS(=O)(=O)CC(=O)Nc1cc[c]c(Cl)c1 + [H], 482

### CS(=O)(=O)CC(=O)Nc1cccc(F)c1

C-S: C[S](=O)=O + [CH2]C(=O)Nc1cccc(F)c1, 288
C-S: [CH3] + O=C(C[S](=O)=O)Nc1cccc(F)c1, 313
C-N: CS(=O)(=O)C[C]=O + [NH]c1cccc(F)c1, 373
C-C: [CH2]S(C)(=O)=O + O=[C]Nc1cccc(F)c1, 383
C-H: CS(=O)(=O)[CH]C(=O)Nc1cccc(F)c1 + [H], 416
N-H: CS(=O)(=O)CC(=O)[N]c1cccc(F)c1 + [H], 423
C-H: [CH2]S(=O)(=O)CC(=O)Nc1cccc(F)c1 + [H], 440
C-N: CS(=O)(=O)CC([NH])=O + Fc1c[c]ccc1, 474
C-H: CS(=O)(=O)CC(=O)Nc1c[c]cc(F)c1 + [H], 474
C-H: CS(=O)(=O)CC(=O)Nc1[c]ccc(F)c1 + [H], 480
C-H: CS(=O)(=O)CC(=O)Nc1[c]c(F)ccc1 + [H], 484
C-H: CS(=O)(=O)CC(=O)Nc1cc[c]c(F)c1 + [H], 485
C-F: CS(=O)(=O)CC(=O)Nc1c[c]ccc1 + [F], 529

### CS(=O)(=O)CC(=O)Nc1cccc(S(C)(=O)=O)c1

C-S: C[S](=O)=O + [CH2]C(=O)Nc1cccc(S(C)(=O)=O)c1, 288
C-S: CS(=O)(=O)CC(=O)Nc1cccc([S](=O)=O)c1 + [CH3], 301
C-S: [CH3] + CS(=O)(=O)c1cccc(NC(=O)C[S](=O)=O)c1, 311
C-S: CS(=O)(=O)CC(=O)Nc1c[c]ccc1 + C[S](=O)=O, 345
C-N: CS(=O)(=O)C[C]=O + CS(=O)(=O)c1cccc([NH])c1, 374
C-C: [CH2]S(C)(=O)=O + CS(=O)(=O)c1cccc(N[C]=O)c1, 382
C-H: CS(=O)(=O)[CH]C(=O)Nc1cccc(S(C)(=O)=O)c1 + [H], 416
N-H: CS(=O)(=O)CC(=O)[N]c1cccc(S(C)(=O)=O)c1 + [H], 416
C-H: [CH2]S(=O)(=O)c1cccc(NC(=O)CS(C)(=O)=O)c1 + [H], 436
C-H: [CH2]S(=O)(=O)CC(=O)Nc1cccc(S(C)(=O)=O)c1 + [H], 439
C-N: CS(=O)(=O)CC([NH])=O + CS(=O)(=O)c1c[c]ccc1, 474
C-H: CS(=O)(=O)CC(=O)Nc1c[c]cc(S(C)(=O)=O)c1 + [H], 474
C-H: CS(=O)(=O)CC(=O)Nc1[c]ccc(S(C)(=O)=O)c1 + [H], 475
C-H: CS(=O)(=O)CC(=O)Nc1[c]c(S(C)(=O)=O)ccc1 + [H], 477
C-H: CS(=O)(=O)CC(=O)Nc1cc[c]c(S(C)(=O)=O)c1 + [H], 482

### CS(=O)(=O)c1cccc(NC(=O)CBr)c1

C-Br: [CH2]C(=O)Nc1cccc(S(C)(=O)=O)c1 + [Br], 276
C-S: [CH3] + O=C(CBr)Nc1cccc([S](=O)=O)c1, 301
C-S: C[S](=O)=O + O=C(CBr)Nc1c[c]ccc1, 347
C-N: CS(=O)(=O)c1cccc([NH])c1 + O=[C]CBr, 357
C-C: CS(=O)(=O)c1cccc(N[C]=O)c1 + [CH2]Br, 362
C-H: CS(=O)(=O)c1cccc(NC(=O)[CH]Br)c1 + [H], 392
N-H: CS(=O)(=O)c1cccc([N]C(=O)CBr)c1 + [H], 415
C-H: [CH2]S(=O)(=O)c1cccc(NC(=O)CBr)c1 + [H], 437
C-N: CS(=O)(=O)c1c[c]ccc1 + [NH]C(=O)CBr, 472
C-H: CS(=O)(=O)c1c[c]cc(NC(=O)CBr)c1 + [H], 474
C-H: CS(=O)(=O)c1cc[c]c(NC(=O)CBr)c1 + [H], 475
C-H: CS(=O)(=O)c1[c]c(NC(=O)CBr)ccc1 + [H], 478
C-H: CS(=O)(=O)c1[c]ccc(NC(=O)CBr)c1 + [H], 482

### CS(=O)(=O)c1cccc(NC(=O)CC(=O)O)c1

C-S: [CH3] + O=C(O)CC(=O)Nc1cccc([S](=O)=O)c1, 300
C-S: C[S](=O)=O + O=C(O)CC(=O)Nc1c[c]ccc1, 347
C-C: CS(=O)(=O)c1cccc(N[C]=O)c1 + [CH2]C(=O)O, 355
C-N: CS(=O)(=O)c1cccc([NH])c1 + O=[C]CC(=O)O, 370
C-C: [CH2]C(=O)Nc1cccc(S(C)(=O)=O)c1 + O=[C]O, 376
C-H: CS(=O)(=O)c1cccc(NC(=O)[CH]C(=O)O)c1 + [H], 387
N-H: CS(=O)(=O)c1cccc([N]C(=O)CC(=O)O)c1 + [H], 423
C-H: [CH2]S(=O)(=O)c1cccc(NC(=O)CC(=O)O)c1 + [H], 436
C-O: CS(=O)(=O)c1cccc(NC(=O)C[C]=O)c1 + [OH], 464
O-H: CS(=O)(=O)c1cccc(NC(=O)CC([O])=O)c1 + [H], 470
C-H: CS(=O)(=O)c1c[c]cc(NC(=O)CC(=O)O)c1 + [H], 473
C-H: CS(=O)(=O)c1cc[c]c(NC(=O)CC(=O)O)c1 + [H], 475
C-N: CS(=O)(=O)c1c[c]ccc1 + [NH]C(=O)CC(=O)O, 475
C-H: CS(=O)(=O)c1[c]ccc(NC(=O)CC(=O)O)c1 + [H], 481
C-H: CS(=O)(=O)c1[c]c(NC(=O)CC(=O)O)ccc1 + [H], 482

### CS(=O)(=O)c1cccc(NC(=O)CC(F)(F)F)c1

C-S: [CH3] + O=C(CC(F)(F)F)Nc1cccc([S](=O)=O)c1, 302
C-S: C[S](=O)=O + O=C(CC(F)(F)F)Nc1c[c]ccc1, 347
C-N: CS(=O)(=O)c1cccc([NH])c1 + O=[C]CC(F)(F)F, 358
C-C: CS(=O)(=O)c1cccc(N[C]=O)c1 + [CH2]C(F)(F)F, 367
C-C: [CH2]C(=O)Nc1cccc(S(C)(=O)=O)c1 + F[C](F)F, 396
N-H: CS(=O)(=O)c1cccc([N]C(=O)CC(F)(F)F)c1 + [H], 414
C-H: CS(=O)(=O)c1cccc(NC(=O)[CH]C(F)(F)F)c1 + [H], 419
C-H: [CH2]S(=O)(=O)c1cccc(NC(=O)CC(F)(F)F)c1 + [H], 437
C-N: CS(=O)(=O)c1c[c]ccc1 + [NH]C(=O)CC(F)(F)F, 468
C-H: CS(=O)(=O)c1c[c]cc(NC(=O)CC(F)(F)F)c1 + [H], 474
C-H: CS(=O)(=O)c1cc[c]c(NC(=O)CC(F)(F)F)c1 + [H], 475
C-H: CS(=O)(=O)c1[c]ccc(NC(=O)CC(F)(F)F)c1 + [H], 482
C-H: CS(=O)(=O)c1[c]c(NC(=O)CC(F)(F)F)ccc1 + [H], 482
C-F: CS(=O)(=O)c1cccc(NC(=O)C[C](F)F)c1 + [F], 528